# Bond strengths of C#CCC1CN1 (computed, isolated molecules, 298.15 K, ±1.8 kJ/mol)

bond,radicals formed,bond dissociation enthalpy (kJ/mol)
C-C,C#C[CH2] + [CH]1CN1,357
C-H,C#C[CH]C1CN1 + hydrogen atom ([H]),362
N-H,C#CCC1C[N]1 + hydrogen atom ([H]),399
C-H,C#CC[C]1CN1 + hydrogen atom ([H]),433
C-H,C#CCC1[CH]N1 + hydrogen atom ([H]),439
C-C,[C]#C + [CH2]C1CN1,511
C-H,[C]#CCC1CN1 + hydrogen atom ([H]),558